Calculated tautomers (isolated molecules, 298.15 K, from a machine-learned potential, ±0.3 kcal/mol)

tautomer A: tautomer B | ΔH (A to B) (kcal/mol) | ΔG (A to B) (kcal/mol)
- Nc1ncc(F)[nH]1: Nc1nc(F)c[nH]1 | -4.8 | -4.8
- N=c1[nH]cc(F)[nH]1: Nc1nc(F)c[nH]1 | -15.2 | -15.2